## Tautomeric equilibria (calculated, isolated molecules, 298.15 K, ±0.4 kcal/mol)

tautomer A,tautomer B,ΔH (A to B) (kcal/mol),ΔG (A to B) (kcal/mol),B at equilibrium (%)
CCCC(=O)NCC#N,CCCC(O)=NCC#N,12.0,12.6,<1
CCCC(=O)NCC#N,CCC=C(O)NCC#N,24.1,24.1,<1
CCCC(=O)NCC=O,CCC=C(O)NCC=O,25.9,25.8,<1
CCCC(=O)NCC=O,CCC=C(O)NC=CO,31.6,32.0,<1
CCCC(=O)NCC=O,CCCC(O)=NCC=O,15.1,14.8,<1
CCCC(=O)NCC=O,CCCC(=O)NC=CO,3.9,5.0,<1
CCCC(=O)NCCO,CCCC(O)=NCCO,14.2,13.9,<1
CCCC(=O)NCCO,CCC=C(O)NCCO,26.6,26.1,<1
CCCC(=O)NCN,CCC=C(O)NCN,24.5,25.0,<1
CCCC(=O)NCN,CCCC(O)=NCN,12.4,13.0,<1